Geometry, computed (isolated molecules, Å, at the energy minimum):

20
C6H10O3S
O -1.1169 -0.2875 -0.5240
C 0.7490 1.4066 0.5349
O 2.1479 -0.4851 0.1300
H 0.5131 -0.0780 2.0811
H 2.3086 2.0158 -1.6825
H 3.0492 -0.5701 -1.6989
C 1.6536 0.5351 -0.3013
H 1.0018 0.9741 -2.2526
C -3.0375 -2.1131 0.3733
H -2.3471 -2.6168 -0.2957
S -2.1209 -1.2921 1.6846
H 0.1347 2.0270 -0.1166
H -3.6259 -1.3896 -0.1816
H -3.6890 -2.8360 0.8562
C -1.0728 -0.2851 0.6846
C -0.1099 0.5777 1.4724
C 1.9530 0.9807 -1.7089
O 2.8980 0.1537 -2.3209
H -0.6817 1.2099 2.1521
H 1.3929 2.0727 1.1136
SMILES: CSC(=O)CCC(=O)CO

29
C9H18O2
H -0.6246 1.2087 -2.9390
C -0.7483 -0.8088 -0.1400
C -0.0351 0.0838 -1.1701
O 1.6016 1.8176 -0.7212
H 1.6425 0.0013 1.2299
C 1.1123 -0.6515 -1.8512
C 0.1145 -1.5282 0.8972
H 0.7460 -1.5943 -2.2593
H 0.2331 0.1238 2.2883
H -1.5038 -0.2128 0.3774
H -1.4066 -0.3660 -2.7745
H -0.1901 -2.9957 2.4661
H 1.5225 -0.0546 -2.6635
H 0.8228 -2.1728 0.3697
C -1.0654 0.5117 -2.2256
C -0.7796 -2.4185 1.7539
C 0.9055 -0.5758 1.7876
H 0.2983 3.9230 0.0031
H -1.9265 0.9876 -1.7600
H 1.4410 -1.1339 2.5559
H -1.3509 -3.1161 1.1409
H 0.8398 3.0449 1.4412
O -0.4358 1.9891 0.1907
C -0.0019 3.2196 0.7753
H -1.4882 -1.8111 2.3204
C 0.4973 1.3649 -0.5501
H -1.2891 -1.5688 -0.7128
H -0.8552 3.5961 1.3280
H 1.9239 -0.8632 -1.1582
SMILES: COC(=O)C(C)(C)CC(C)C

31
C15H14N2
H 0.9719 -1.3097 0.4540
C -2.1832 -0.3534 -0.2991
C 0.8087 -0.8671 -2.4457
N 0.3005 -2.3795 -4.2422
C 1.1767 3.4088 2.1217
C -0.0999 -1.2578 0.6527
C -0.6872 1.8838 2.0148
C 2.0478 2.3264 2.2022
H -0.8754 4.0195 1.9704
C -0.1916 3.1845 2.0294
H -2.2448 -2.2465 -2.0399
H 0.1350 -1.2334 2.7787
H -0.4853 -2.2784 0.6393
H -0.3307 0.5401 -0.5049
H -1.4175 -0.6226 2.2346
H 3.1128 2.4931 2.2830
C -0.7373 -0.4738 -0.5101
H 2.0603 -1.3229 -4.1292
C -0.3481 -0.6167 2.0196
N -3.3204 -0.2796 -0.1017
C 1.1160 -1.5129 -3.6357
H 2.2315 0.1909 2.2558
C 0.1767 0.7922 2.0922
H 1.5120 -0.1708 -2.0077
H 1.5623 4.4182 2.1359
C -1.2738 -2.0204 -2.4590
H -1.5256 -3.3158 -4.1523
H -1.7540 1.7132 1.9425
C -0.4158 -1.1230 -1.8362
C -0.8709 -2.6162 -3.6493
C 1.5493 1.0295 2.1862
SMILES: N#C[C@@H](CCc1ccccc1)c1ccncc1

42
C15H19BN4O3
N -1.7600 2.6900 2.8909
C -2.2572 -2.0407 -1.5039
C -0.2397 2.8718 1.1477
H -3.1006 -1.5529 -1.0070
O 2.8116 3.6617 0.9164
C 1.7247 1.3711 0.6837
H -1.3342 -2.2419 0.4159
H 2.0950 -1.8482 -1.2606
C -2.0391 -1.3672 -2.8555
H 3.7855 1.0827 -0.5960
H -1.2962 -1.9197 -3.4373
H 0.0258 3.4576 0.2784
H 0.0471 -3.8437 -0.6088
H -2.3243 0.6393 -2.1361
C -0.4363 -0.5397 -0.5031
C -0.2574 0.0996 -1.8793
O 3.9483 1.9999 -0.3347
C -0.3109 -0.0109 4.3621
N 0.5446 0.0446 3.3989
C 0.8996 -0.8283 0.2065
H -1.0792 0.1077 0.0996
H 1.9689 -2.7268 0.2497
H 0.2120 -2.9238 -2.0884
H -2.5363 -3.0884 -1.6384
N -1.3300 3.3093 1.7827
H 0.0963 1.1262 -1.7658
H -0.3263 -0.7213 5.1704
H 0.6926 -1.0239 1.2608
O -1.3009 0.9176 4.3724
N 1.8927 0.2357 0.1094
H -1.4212 0.5512 -3.6396
H 3.5727 4.1992 0.6853
H -2.9657 -1.3905 -3.4306
C -1.0342 1.6696 3.2606
C 1.4094 -2.1174 -0.4580
C 0.5434 1.7580 1.5010
C -1.5595 0.0678 -2.6716
H 0.5169 -0.4333 -2.4395
B 2.8968 2.4067 0.4090
C 0.1573 -2.8347 -1.0033
C 0.1027 1.1361 2.6517
C -1.0344 -1.9501 -0.5957
SMILES: OB(O)/C(=N/[C@@H]1CC[C@@H]2CCCC[C@@H]21)c1cnnc2ocnc12